Enthalpies of isomers of C17H31N3, computed (gas phase, 298.15 K, ±1.3 kJ/mol)

{"isomer": "C#C[C@]1(CCC[C@H]2CC[C@H]2NN)CC[C@@H](CC)CNC1", "relative_enthalpy_kj_per_mol": 9.1}
{"isomer": "C#C[C@]1(CCC[C@H]2CC[C@@H]2NN)CC[C@H](CC)CNC1", "relative_enthalpy_kj_per_mol": 8.1}
{"isomer": "C#C[C@]1(CCC[C@H]2CC[C@H]2NN)CC[C@H](CC)CNC1", "relative_enthalpy_kj_per_mol": 7.1}
{"isomer": "C#C[C@]1(CCC[C@H]2CC[C@@H]2NN)CC[C@@H](CC)CNC1", "relative_enthalpy_kj_per_mol": 0.0}